Conformers (calculated, isolated molecules, atoms numbered as in the SMILES, hydrogens last, from a machine-learned potential, ±0.1 kcal/mol)

NS(=O)(=O)c1nonc1C#Cc1cccc(O)c1C(F)(F)F:

conformer: shape | ΔE (kcal/mol)
1: H23-N1-S2-O3 -46°; N1-S2-C5-N6 0°; C15-C16-O17-H28 180°; C16-C18-C19-F20 120° | 0.00
2: H23-N1-S2-O3 -138°; N1-S2-C5-N6 121°; C15-C16-O17-H28 179°; C16-C18-C19-F20 121° | 0.31
3: H23-N1-S2-O3 -46°; N1-S2-C5-N6 -2°; C15-C16-O17-H28 -180°; C16-C18-C19-F20 -1° | 0.32
4: H23-N1-S2-O3 42°; N1-S2-C5-N6 117°; C15-C16-O17-H28 -179°; C16-C18-C19-F20 117° | 0.55

O=C(NCO)OCC(F)(F)F:

1: O1-C2-N3-C4 10°; C2-N3-C4-O5 67°; N3-C4-O5-H15 -71°; O1-C2-O6-C7 -5°; C2-O6-C7-C8 -103° | 0.00
2: O1-C2-N3-C4 10°; C2-N3-C4-O5 66°; N3-C4-O5-H15 -72°; O1-C2-O6-C7 0°; C2-O6-C7-C8 -166° | 0.22
3: O1-C2-N3-C4 -169°; C2-N3-C4-O5 68°; N3-C4-O5-H15 -76°; O1-C2-O6-C7 -1°; C2-O6-C7-C8 174° | 1.78
4: O1-C2-N3-C4 -166°; C2-N3-C4-O5 77°; N3-C4-O5-H15 -169°; O1-C2-O6-C7 -3°; C2-O6-C7-C8 -108° | 4.41